## Enthalpies of homolysis of CSCCCCCCO, calculated (isolated molecules, 298.15 K, ±2 kJ/mol)

bond: radicals formed | enthalpy of homolysis (kJ/mol)
C-S: [CH3] (methyl radical) + OCCCCCC[S] | 313
C-S: C[S] + [CH2]CCCCCO | 310
C-C: [CH2]SC + [CH2]CCCCO | 346
C-C: [CH2]CSC + [CH2]CCCO | 374
C-C: [CH2]CCSC + [CH2]CCO | 378
C-C: [CH2]CCCSC + [CH2]CO | 379
C-C: [CH2]CCCCSC + [CH2]O | 366
C-O: [CH2]CCCCCSC + [OH] (hydroxyl radical) | 399
C-H: [CH2]SCCCCCCO + [H] (hydrogen atom) | 399
C-H: CS[CH]CCCCCO + [H] (hydrogen atom) | 392
C-H: CSC[CH]CCCCO + [H] (hydrogen atom) | 408
C-H: CSCC[CH]CCCO + [H] (hydrogen atom) | 408
C-H: CSCCC[CH]CCO + [H] (hydrogen atom) | 409
C-H: CSCCCC[CH]CO + [H] (hydrogen atom) | 417
C-H: CSCCCCC[CH]O + [H] (hydrogen atom) | 406
O-H: CSCCCCCC[O] + [H] (hydrogen atom) | 443